## Vibrations of C#C[C@]12NCCC[C@H]1CCCCS2, C11H17NS, computed (isolated molecules, harmonic)

Harmonic vibrations (cm^-1): 94, 111, 128, 152, 166, 222, 239, 263, 289, 310, 336, 380, 420, 452, 466, 500, 514, 543, 575, 610, 641, 659, 696, 752, 769, 795, 842, 860, 900, 905, 918, 963, 992, 1002, 1038, 1072, 1088, 1108, 1120, 1130, 1164, 1182, 1199, 1214, 1226, 1258, 1278, 1295, 1311, 1325, 1331, 1363, 1376, 1383, 1393, 1399, 1404, 1408, 1471, 1485, 1487, 1491, 1496, 1500, 1504, 1515, 2167, 2978, 3014, 3021, 3030, 3036, 3041, 3049, 3062, 3067, 3070, 3082, 3090, 3095, 3107, 3114, 3460, 3536
Zero-point energy: 691 kJ/mol
Entropy at 298.15 K (vibrations below 60 cm^-1 counted as 60): 448.7 J/(mol K)
Rotational constants (GHz): 0.970, 0.685, 0.579